## Calculated conformers (isolated molecules, atoms numbered as in the SMILES, hydrogens last, ±0.4 kJ/mol)

### N#Cc1nccc(C=O)n1

conformer  shape             energy above the lowest (kJ/mol)
1          C6-C7-C8-O9 0°    0.00
2          C6-C7-C8-O9 180°  18.98

### NC(=O)c1ccnc(C2CCC2)n1

conformer  shape                                                     energy above the lowest (kJ/mol)
1          H14-N1-C2-O3 -180°; N1-C2-C4-C5 179°; N7-C8-C9-C10 -52°   0.00
2          H14-N1-C2-O3 180°; N1-C2-C4-C5 180°; N7-C8-C9-C10 -128°   0.83
3          H14-N1-C2-O3 179°; N1-C2-C4-C5 -179°; N7-C8-C9-C10 147°   3.69
4          H14-N1-C2-O3 -180°; N1-C2-C4-C5 -180°; N7-C8-C9-C10 139°  6.00

### NC(=O)c1ccnc(N)n1

conformer  shape                                                     energy above the lowest (kJ/mol)
1          H11-N1-C2-O3 -180°; N1-C2-C4-C5 -178°; N7-C8-N9-H15 -17°  0.00
2          H11-N1-C2-O3 10°; N1-C2-C4-C5 -38°; N7-C8-N9-H15 -165°    30.87